Computed conformers of O=C(O)/C=C/C=N\C1CC1 (isolated molecules, atoms numbered as in the SMILES, hydrogens last, machine-learned potential, ±0.1 kcal/mol)

conformer,shape,relative energy (kcal/mol)
1,O1-C2-O3-H11 0°; O1-C2-C4-C5 1°; C4-C5-C6-N7 -179°; C6-N7-C8-C9 147°,0.00
2,O1-C2-O3-H11 0°; O1-C2-C4-C5 180°; C4-C5-C6-N7 -180°; C6-N7-C8-C9 -148°,0.39
3,O1-C2-O3-H11 0°; O1-C2-C4-C5 0°; C4-C5-C6-N7 41°; C6-N7-C8-C9 160°,3.32
4,O1-C2-O3-H11 0°; O1-C2-C4-C5 -180°; C4-C5-C6-N7 -180°; C6-N7-C8-C9 37°,5.89